## Computed acidities (gas phase, 298.15 K, ±2 kJ/mol)

### OC(c1ccccc1)c1ncccc1S

{"ion_formed": "OC(c1ccccc1)c1ncccc1[S-]", "atom": "S", "deprotonation_enthalpy_kj_per_mol": 1367.5}

### COC(=O)C1CC(C2CC2)C(=O)O1

{"ion_formed": "COC(=O)C1C[C-](C2CC2)C(=O)O1", "atom": "C", "deprotonation_enthalpy_kj_per_mol": 1510.9}
{"ion_formed": "COC(=O)[C-]1CC(C2CC2)C(=O)O1", "atom": "C", "deprotonation_enthalpy_kj_per_mol": 1518.8}

### C=CC(SC=CCC#N)C(C)C

{"ion_formed": "C=CC(SC=C[CH-]C#N)C(C)C", "atom": "C", "deprotonation_enthalpy_kj_per_mol": 1451.4}

### Oc1ccc(C2CC2)[nH]1

{"ion_formed": "[O-]c1ccc(C2CC2)[nH]1", "atom": "O", "deprotonation_enthalpy_kj_per_mol": 1456.9}
{"ion_formed": "Oc1ccc(C2CC2)[n-]1", "atom": "N", "deprotonation_enthalpy_kj_per_mol": 1464.8}

### ONC1CCNC(O)C1

{"ion_formed": "[O-]C1CC(NO)CCN1", "atom": "O", "deprotonation_enthalpy_kj_per_mol": 1533.1}
{"ion_formed": "[O-]NC1CCNC(O)C1", "atom": "O", "deprotonation_enthalpy_kj_per_mol": 1563.8}
{"ion_formed": "ONC1CC[N-]C(O)C1", "atom": "N", "deprotonation_enthalpy_kj_per_mol": 1585.1}
{"ion_formed": "O[N-]C1CCNC(O)C1", "atom": "N", "deprotonation_enthalpy_kj_per_mol": 1606.0}

### O=C1CC(F)CCN1Cc1ccccc1

{"ion_formed": "O=C1[CH-]C(F)CCN1Cc1ccccc1", "atom": "C", "deprotonation_enthalpy_kj_per_mol": 1505.5}

### CC(C)(C)COC(=O)C(N)CN

{"ion_formed": "CC(C)(C)COC(=O)[C-](N)CN", "atom": "C", "deprotonation_enthalpy_kj_per_mol": 1537.7}
{"ion_formed": "CC(C)(C)COC(=O)C(N)C[NH-]", "atom": "N", "deprotonation_enthalpy_kj_per_mol": 1607.4}
{"ion_formed": "CC(C)(C)COC(=O)C([NH-])CN", "atom": "N", "deprotonation_enthalpy_kj_per_mol": 1611.3}